# Computed conformers (isolated molecules, atoms numbered as in the SMILES, hydrogens last, machine-learned potential, ±0.1 kcal/mol)

## O=[N+]([O-])c1ccc([C@H]2[C@@H]3[C@H]([SiH3])[C@H]23)cc1

conformer: shape | energy above the lowest (kcal/mol)
1: O1-N2-C4-C5 1°; C6-C7-C8-C9 -34° | 0.00
2: O1-N2-C4-C5 -179°; C6-C7-C8-C9 33° | 1.90

## O=[N+]([O-])c1ccc([C@@H]2[C@H]3[C@H](c4ccco4)[C@@H]23)cc1

1: O1-N2-C4-C5 -2°; C6-C7-C8-C9 -146°; C9-C10-C11-C12 -34° | 0.00
2: O1-N2-C4-C5 1°; C6-C7-C8-C9 35°; C9-C10-C11-C12 -144° | 1.52
3: O1-N2-C4-C5 0°; C6-C7-C8-C9 -52°; C9-C10-C11-C12 145° | 1.57

## O[C@@H]1[C@H]2[C@H](c3ccco3)[C@@H]12

1: H11-O1-C2-C3 -92°; C3-C4-C5-C6 -34° | 0.00
2: H11-O1-C2-C3 34°; C3-C4-C5-C6 -149° | 1.71

## OC[C@H]1[C@@H]2C[C@H]12

1: H7-O1-C2-C3 -52°; O1-C2-C3-C4 87° | 0.00
2: H7-O1-C2-C3 -172°; O1-C2-C3-C4 -153° | 0.90
3: H7-O1-C2-C3 68°; O1-C2-C3-C4 -39° | 0.95
4: H7-O1-C2-C3 179°; O1-C2-C3-C4 -35° | 0.98

## OCC[C@@H]1[C@H]2[C@H](c3ccncc3)[C@@H]12

1: H14-O1-C2-C3 176°; O1-C2-C3-C4 -64°; C2-C3-C4-C5 -86°; C5-C6-C7-C8 146° | 0.00
2: H14-O1-C2-C3 -57°; O1-C2-C3-C4 63°; C2-C3-C4-C5 -86°; C5-C6-C7-C8 56° | 1.20
3: H14-O1-C2-C3 179°; O1-C2-C3-C4 -177°; C2-C3-C4-C5 -84°; C5-C6-C7-C8 -126° | 2.31
4: H14-O1-C2-C3 -70°; O1-C2-C3-C4 59°; C2-C3-C4-C5 143°; C5-C6-C7-C8 -134° | 2.31
5: H14-O1-C2-C3 -63°; O1-C2-C3-C4 180°; C2-C3-C4-C5 154°; C5-C6-C7-C8 -125° | 2.48